Acidities (computed, gas phase, 298.15 K, ±0.02 eV)

Nc1conn1:

ion formed	atom	deprotonation enthalpy (eV)
[NH-]c1conn1	N	15.642

Nc1csnn1:

ion formed	atom	deprotonation enthalpy (eV)
[NH-]c1csnn1	N	15.576

Nc1n[nH]nc1N:

ion formed	atom	deprotonation enthalpy (eV)
[NH-]c1n[nH]nc1N	N	15.710

Nc1ncc(F)s1:

ion formed	atom	deprotonation enthalpy (eV)
[NH-]c1ncc(F)s1	N	15.197

Nc1nccc(NO)n1:

ion formed	atom	deprotonation enthalpy (eV)
Nc1nccc([N-]O)n1	N	14.768
Nc1nccc(N[O-])n1	O	15.129
[NH-]c1nccc(NO)n1	N	15.390

Nc1ncccc1NO:

ion formed	atom	deprotonation enthalpy (eV)
Nc1ncccc1[N-]O	N	15.255
Nc1ncccc1N[O-]	O	15.434
[NH-]c1ncccc1NO	N	15.480

Nc1nccnc1Cl:

ion formed	atom	deprotonation enthalpy (eV)
[NH-]c1nccnc1Cl	N	15.234

Nc1ncn[nH]1:

ion formed	atom	deprotonation enthalpy (eV)
Nc1ncn[n-]1	N	14.990

Nc1ncnc(NO)n1:

ion formed	atom	deprotonation enthalpy (eV)
Nc1ncnc([N-]O)n1	N	14.735
[NH-]c1ncnc(NO)n1	N	14.991
Nc1ncnc(N[O-])n1	O	15.198

Nc1ncncc1NO:

ion formed	atom	deprotonation enthalpy (eV)
[NH-]c1ncncc1NO	N	14.912
Nc1ncncc1[N-]O	N	15.064
Nc1ncncc1N[O-]	O	15.170

Nc1ncnn1C(F)F:

ion formed	atom	deprotonation enthalpy (eV)
[NH-]c1ncnn1C(F)F	N	15.109

Nc1ncon1:

ion formed	atom	deprotonation enthalpy (eV)
[NH-]c1ncon1	N	15.595